Computed acidities (isolated molecules, 298.15 K, ±0.5 kcal/mol)

C=CC(C)CC(=O)O

| ion formed | atom | deprotonation enthalpy (kcal/mol) |
| --- | --- | --- |
| C=CC(C)CC(=O)[O-] | O | 343.2 |
| C=CC(C)[CH-]C(=O)O | C | 365.7 |

C=CC(C)CC(N)=O

| ion formed | atom | deprotonation enthalpy (kcal/mol) |
| --- | --- | --- |
| C=CC(C)CC([NH-])=O | N | 358.0 |
| C=CC(C)[CH-]C(N)=O | C | 371.4 |